# Geometry (computed, gas phase, Å, at the energy minimum)

26
C9H10F3NO3
C -1.0066 -0.1955 -1.0160
H 0.9807 0.6065 -0.6916
C 0.1054 0.7763 3.1123
F 1.8707 2.4037 -2.0729
H 2.5816 -1.3100 3.0497
H -1.6102 0.8438 1.8294
H 1.2998 -2.2253 1.1266
C 0.4148 0.0866 -1.4611
H -1.5959 -0.2537 -2.8660
O -1.7498 -0.7761 -2.0739
N 1.2592 0.2034 3.4671
H -1.4769 0.7334 -0.6824
C -0.6800 0.3388 2.0548
O 0.3745 0.8734 -2.6734
F 0.4972 2.7688 -3.6917
O -0.5641 -2.4618 -0.3258
H -1.0193 -2.6471 -1.1534
H 0.9212 -0.8368 -1.7250
H -2.1073 -1.3115 0.4157
C 0.9384 -1.3649 1.6683
C 0.6338 2.1781 -2.5199
H -0.2059 1.6260 3.7058
F -0.1986 2.7679 -1.6503
C -1.0567 -1.2182 0.1204
C 1.6492 -0.8505 2.7481
C -0.2553 -0.7552 1.3053
SMILES: O[C@H](COC(F)(F)F)[C@@H](O)c1ccncc1

32
C11H9ClF3N7O
H -2.5785 -0.7428 1.4516
N 2.0911 -0.2428 -2.9629
H 1.4326 2.7071 0.0858
H 3.4516 -2.1589 -3.5215
N -0.2916 -0.5901 0.4670
C 1.2931 -1.5772 -1.1331
N -3.0148 -1.3268 3.3626
C -2.1735 -1.1836 2.3508
F -1.4201 4.4046 -2.9358
N -2.5803 -1.8785 4.5011
F -2.5213 2.7102 -2.1889
N 0.0655 -1.4589 1.2925
H 1.4048 1.6887 -3.0755
C -0.8288 -1.5800 2.3862
C 0.5601 -0.5030 -0.6702
O -0.3165 2.8465 -1.9288
C 2.0558 -1.3968 -2.2949
H -1.1877 1.5978 -0.5209
N 2.7701 -2.4377 -2.8372
C 0.5719 0.7148 -1.3605
Cl 1.2092 -2.7214 3.7747
H -1.0355 -2.7336 5.5357
C -1.4716 3.5102 -1.9658
C -0.3968 -2.1694 3.5558
N 0.4835 2.4422 0.3092
H -0.0105 3.2349 0.6930
C 1.3612 0.7759 -2.4991
C -0.1842 1.8948 -0.8184
C -1.3247 -2.2894 4.5938
F -1.7347 4.1562 -0.8153
H 1.2580 -2.5254 -0.6172
H 3.0625 -3.1677 -2.2136
SMILES: Nc1cc(/N=N/c2cnncc2Cl)c([C@@H](N)OC(F)(F)F)cn1

39
C15H18N2O2S2
H 2.2864 2.0905 -3.0683
C 0.3325 1.4060 -2.5114
C 1.5918 -0.9753 -1.8083
H 4.1077 -2.8998 0.0766
H -2.0098 0.6727 3.8437
S 2.3607 -2.5275 -1.4324
C -1.6631 0.5955 2.8077
C -2.5764 1.4044 1.9100
H -0.3542 -1.6499 -1.2143
O -1.6453 -0.7597 2.3960
C -0.4223 0.3533 -1.9964
C -2.0917 1.5279 0.4663
C 0.2183 -0.8303 -1.6279
N -2.7274 0.7638 -2.7193
C 3.4695 -2.0308 -0.0900
S 3.5520 -0.7526 2.4137
C 1.4815 -1.9049 1.5620
H -3.5771 0.9663 1.9324
H -3.5262 0.2232 -0.4823
H -0.1615 2.3225 -2.7990
H 4.1094 -1.2196 -0.4364
H 2.0719 -0.3458 4.3297
C 2.7603 -1.6446 1.1705
C -1.8881 0.4836 -1.7933
C 2.1191 -0.8070 3.3560
C 1.7075 1.2716 -2.6649
H -2.5346 2.4148 0.0073
H -1.0081 1.6811 0.4616
H -2.0499 -0.5824 0.0517
H 3.4010 -0.0410 -2.4928
O -2.1079 0.9204 -3.9736
H 0.7583 -2.4371 0.9657
H -2.8641 1.0681 -4.5453
H -0.8263 -1.1467 2.7357
N 1.1210 -1.4309 2.8007
C 2.3380 0.0793 -2.3328
H -0.6513 1.0160 2.7636
C -2.4433 0.3229 -0.4097
H -2.6585 2.4019 2.3475
SMILES: OCCCC/C(=N/O)c1cccc(SCc2cncs2)c1